**Bonds broken and formed, computed (gas phase, 298.15 K, bond dissociation enthalpies in kJ/mol, machine-learned potential, ±2 kJ/mol)**

Clc1coc(-c2ccccc2)n1 + N → Nc1coc(-c2ccccc2)n1 + Cl
Broken: C-Cl in Clc1coc(-c2ccccc2)n1 419.5, N-H in N 448.6
Formed: C-N in Nc1coc(-c2ccccc2)n1 460.6, Cl-H in Cl 431.1
ΔH = 868.1 - 891.7 = -23.6 kJ/mol

Clc1nc(-c2ccccc2)co1 + O → Oc1coc(Cl)n1 + c1ccccc1
Broken: C-C in Clc1nc(-c2ccccc2)co1 529.3, O-H in O 496.4
Formed: C-O in Oc1coc(Cl)n1 494.5, C-H in c1ccccc1 471.0
ΔH = 1025.7 - 965.5 = 60.2 kJ/mol